Calculated bonds broken and formed (isolated molecules, 298.15 K, bond dissociation enthalpies in kcal/mol, ±0.5 kcal/mol):

C#CCOC(=O)NCSC + [H][H] (hydrogen) → CSCN + C#CCOC=O
Broken: N-C in C#CCOC(=O)NCSC 102.4, H-H in [H][H] (hydrogen) 104.1
Formed: N-H in CSCN 100.6, C-H in C#CCOC=O 99.5
ΔH = 206.5 - 200.1 = 6.4 kcal/mol

C=CCNC(=O)OC + CCl (chloromethane) → C=CCC (1-butene) + COC(=O)NCl
Broken: C-N in C=CCNC(=O)OC 81.1, C-Cl in CCl (chloromethane) 83.6
Formed: C-C in C=CCC (1-butene) 75.0, N-Cl in COC(=O)NCl 62.8
ΔH = 164.7 - 137.8 = 26.9 kcal/mol